## Calculated heats of reaction (gas phase, 298.15 K, ±0.5 to 1 kcal/mol)

reaction: type | heat of reaction (kcal/mol) | Gibbs energy of reaction (kcal/mol) | log10 K
ONCc1cnc[nH]1 + ClCl = ONC(Cl)c1cnc[nH]1 + Cl: chlorination of a saturated carbon | -29.9 | -29.4 | 21.5
ONCc1cnc[nH]1 + ClCl = ONCc1cnc(Cl)[nH]1 + Cl: chlorination of the aromatic ring | -27.7 | -27.2 | 19.9
ONCc1cnc[nH]1 + O[N+](=O)[O-] = O=[N+]([O-])c1ncc(CNO)[nH]1 + O: nitration of the aromatic ring with nitric acid | -26.8 | -25.4 | 18.6
ONCc1cnc[nH]1 + ClCl = ONCc1[nH]cnc1Cl + Cl: chlorination of the aromatic ring | -28.7 | -28.2 | 20.7
ONCc1cnc[nH]1 + C = CNO + Cc1cnc[nH]1: exchange of groups with methane | 5.6 | 3.1 | -2.3
ONCc1cnc[nH]1 + O[N+](=O)[O-] = O=[N+]([O-])c1nc[nH]c1CNO + O: nitration of the aromatic ring with nitric acid | -29.2 | -27.7 | 20.3
CC(=O)COC(=O)c1cccc(C(C)(C)C)c1 + NO = CC(COC(=O)c1cccc(C(C)(C)C)c1)=NO + O: oxime formation | -10.9 | -9.6 | 7.1
CC(=O)COC(=O)c1cccc(C(C)(C)C)c1 + C#N = CC(O)(C#N)COC(=O)c1cccc(C(C)(C)C)c1: addition of hydrogen cyanide to the carbonyl group | -12.4 | -0.2 | 0.1
CC(=O)COC(=O)c1cccc(C(C)(C)C)c1 + CN = CN=C(C)COC(=O)c1cccc(C(C)(C)C)c1 + O: imine formation with methylamine | 0.1 | 1.2 | -0.9
CC(=O)COC(=O)c1cccc(C(C)(C)C)c1 + O = CC(O)(O)COC(=O)c1cccc(C(C)(C)C)c1: hydration of the carbonyl group | -7.8 | 4.4 | -3.2
CC(=O)COC(=O)c1cccc(C(C)(C)C)c1 + ClCl = CC(=O)COC(=O)c1cc(Cl)cc(C(C)(C)C)c1 + Cl: chlorination of the aromatic ring | -29.2 | -28.8 | 21.1
CC(=O)COC(=O)c1cccc(C(C)(C)C)c1 + ClCl = CC(=O)C(Cl)OC(=O)c1cccc(C(C)(C)C)c1 + Cl: chlorination of a saturated carbon | -27.3 | -27.1 | 19.9
CC(=O)COC(=O)c1cccc(C(C)(C)C)c1 + O[N+](=O)[O-] = CC(=O)COC(=O)c1ccc([N+](=O)[O-])c(C(C)(C)C)c1 + O: nitration of the aromatic ring with nitric acid | -23.0 | -21.6 | 15.8
CC(=O)COC(=O)c1cccc(C(C)(C)C)c1 + C = CC + CC(=O)COC(=O)c1cccc(C(C)C)c1: exchange of groups with methane | 3.9 | 2.1 | -1.6
CC=CCS(C)(=O)=O + ClCl = CC=CC(Cl)S(C)(=O)=O + Cl: chlorination of a saturated carbon | -24.9 | -24.2 | 17.8
CC=CCS(C)(=O)=O + O = CC(O)CCS(C)(=O)=O: addition of water to the C=C bond | -11.2 | 1.5 | -1.1
CC=CCS(C)(=O)=O + [H][H] = CCCCS(C)(=O)=O: hydrogenation of the C=C bond | -27.1 | -18.5 | 13.6
CC=CCS(C)(=O)=O + BrBr = CC(Br)C(Br)CS(C)(=O)=O: addition of bromine to the C=C bond | -26.1 | -13.7 | 10.1
CC=CCS(C)(=O)=O + Br = CCC(Br)CS(C)(=O)=O: addition of hydrogen bromide to the C=C bond | -14.4 | -2.8 | 2.0
CC=CCS(C)(=O)=O + Br = CC(Br)CCS(C)(=O)=O: addition of hydrogen bromide to the C=C bond | -16.9 | -5.3 | 3.9
CC=CCS(C)(=O)=O + Cl = CC(Cl)CCS(C)(=O)=O: addition of hydrogen chloride to the C=C bond | -15.1 | -3.6 | 2.7
CC=CCS(C)(=O)=O + ClCl = CS(=O)(=O)CC=CCCl + Cl: chlorination of a saturated carbon | -27.1 | -26.2 | 19.2
O=CCCC1CCC1 + C = C=O + CCCC1CCC1: exchange of groups with methane | 11.0 | 9.7 | -7.1
O=CCCC1CCC1 + ClCl = O=CCCC1(Cl)CCC1 + Cl: chlorination of a saturated carbon | -33.6 | -32.8 | 24.1
O=CCCC1CCC1 + O = OC(O)CCC1CCC1: hydration of the carbonyl group | -7.0 | 4.3 | -3.1
O=CCCC1CCC1 + NO = ON=CCCC1CCC1 + O: oxime formation | -12.8 | -11.4 | 8.4
O=CCCC1CCC1 + ClCl = O=CCCC1CCC1Cl + Cl: chlorination of a saturated carbon | -33.4 | -32.5 | 23.9
O=CCCC1CCC1 + [H][H] = CCC(C)CCC=O: opening of the four-membered ring with hydrogen | -34.3 | -27.3 | 20.0
O=CCCC1CCC1 + OO = O=C(O)CCC1CCC1 + O: oxidation of the C(=O)-H group with hydrogen peroxide | -88.9 | -87.5 | 64.1
O=CCCC1CCC1 + C = CC1CCC1 + CCC=O: exchange of groups with methane | 2.7 | 0.6 | -0.4
C=C(C)CC(=N)CC(=O)O + Cl = CC(C)(Cl)CC(=N)CC(=O)O: addition of hydrogen chloride to the C=C bond | -16.1 | -4.2 | 3.1
C=C(C)CC(=N)CC(=O)O + [H][H] = C=C(C)CC(N)CC(=O)O: hydrogenation of the C=N bond | -20.9 | -11.4 | 8.4
C=C(C)CC(=N)CC(=O)O = C=C(C)CC(C)=N + O=C=O: loss of carbon dioxide | -7.0 | -18.1 | 13.3
C=C(C)CC(=N)CC(=O)O + CO = C=C(C)CC(=N)CC(=O)OC + O: esterification with methanol | -4.4 | -3.2 | 2.4
C=C(C)CC(=N)CC(=O)O + O = CC(C)(O)CC(=N)CC(=O)O: addition of water to the C=C bond | -13.1 | -1.0 | 0.7
C=C(C)CC(=N)CC(=O)O + CN = C=C(C)CC(=N)CC(=O)NC + O: condensation of the acid with methylamine | -7.6 | -7.1 | 5.2
C=C(C)CC(=N)CC(=O)O + O = CC(CO)CC(=N)CC(=O)O: addition of water to the C=C bond | -7.0 | 4.4 | -3.2
C=C(C)CC(=N)CC(=O)O + C=CC=C = CC1(CC(=N)CC(=O)O)CC=CCC1: Diels-Alder reaction with 1,3-butadiene | -37.1 | -21.0 | 15.4
N#Cc1ccc(C2=CCCC2)cc1 + O[N+](=O)[O-] = N#Cc1ccc(C2=CCCC2)cc1[N+](=O)[O-] + O: nitration of the aromatic ring with nitric acid | -24.0 | -22.5 | 16.5
N#Cc1ccc(C2=CCCC2)cc1 + O = N#Cc1ccc(C2CCCC2O)cc1: addition of water to the C=C bond | -5.0 | 6.3 | -4.6
N#Cc1ccc(C2=CCCC2)cc1 + Br = N#Cc1ccc(C2CCCC2Br)cc1: addition of hydrogen bromide to the C=C bond | -10.9 | 0.4 | -0.3
N#Cc1ccc(C2=CCCC2)cc1 + BrBr = N#Cc1ccc(C2(Br)CCCC2Br)cc1: addition of bromine to the C=C bond | -24.0 | -11.9 | 8.7
N#Cc1ccc(C2=CCCC2)cc1 + C = C#N + Cc1ccc(C2=CCCC2)cc1: exchange of groups with methane | 9.6 | 8.5 | -6.2
N#Cc1ccc(C2=CCCC2)cc1 + O = NC(=O)c1ccc(C2=CCCC2)cc1: addition of water to the C≡N bond | -17.2 | -5.7 | 4.2
N#Cc1ccc(C2=CCCC2)cc1 + Cl = N#Cc1ccc(C2(Cl)CCCC2)cc1: addition of hydrogen chloride to the C=C bond | -9.6 | 1.5 | -1.1
N#Cc1ccc(C2=CCCC2)cc1 + O[N+](=O)[O-] = N#Cc1ccc(C2=CCCC2)c([N+](=O)[O-])c1 + O: nitration of the aromatic ring with nitric acid | -23.6 | -22.1 | 16.2